# Computed bond dissociation enthalpy by substituent (isolated molecules, 298.15 K, from a machine-learned potential, ±2 kJ/mol)

substituent	molecule	product	bond dissociation enthalpy (kJ/mol)
dimethylamino	CN(C)c1ccc(O)s1	CN(C)c1c[c]c(O)s1 + [H]	485
trimethylsilyl	C[Si](C)(C)c1ccc(O)s1	C[Si](C)(C)c1c[c]c(O)s1 + [H]	485
amino	Nc1ccc(O)s1	Nc1c[c]c(O)s1 + [H]	485
aminomethyl	NCc1ccc(O)s1	NCc1c[c]c(O)s1 + [H]	486
isopropyl	CC(C)c1ccc(O)s1	CC(C)c1c[c]c(O)s1 + [H]	486
methyl	Cc1ccc(O)s1	Cc1c[c]c(O)s1 + [H]	486
bromo	Oc1ccc(Br)s1	Oc1[c]cc(Br)s1 + [H]	486
phenyl	Oc1ccc(-c2ccccc2)s1	Oc1[c]cc(-c2ccccc2)s1 + [H]	487
acetamido	CC(=O)Nc1ccc(O)s1	CC(=O)Nc1c[c]c(O)s1 + [H]	487
2-hydroxyethyl	OCCc1ccc(O)s1	OCCc1c[c]c(O)s1 + [H]	487
H	2-hydroxythiophene (Oc1cccs1)	Oc1[c]ccs1 + [H]	487
chloro	Oc1ccc(Cl)s1	Oc1[c]cc(Cl)s1 + [H]	487
acetyl	CC(=O)c1ccc(O)s1	CC(=O)c1c[c]c(O)s1 + [H]	487
vinyl	C=Cc1ccc(O)s1	C=Cc1c[c]c(O)s1 + [H]	487
formyl	O=Cc1ccc(O)s1	O=Cc1c[c]c(O)s1 + [H]	488